**Reaction enthalpies from bond strengths (computed, isolated molecules, 298.15 K, bond dissociation enthalpies in kJ/mol, from a machine-learned potential, ±1.9 kJ/mol)**

CC(C)C1NC1C#N + [H][H] (hydrogen) -> CCC1NC1C#N + C (methane): ΔH -44.5 kJ/mol
  broken: C-C in CC(C)C1NC1C#N 364.6, H-H in [H][H] (hydrogen) 435.4
  formed: C-H in CCC1NC1C#N 406.5, C-H in C (methane) 438.0

NC(=O)NC=O + Cl (hydrogen chloride) -> NC(=O)NCl + C=O (formaldehyde): ΔH 231.8 kJ/mol
  broken: N-C in NC(=O)NC=O 429.7, Cl-H in Cl (hydrogen chloride) 431.1
  formed: N-Cl in NC(=O)NCl 260.5, C-H in C=O (formaldehyde) 368.5